Geometry, calculated (isolated molecules, Å, at the energy minimum):

14
C6H6O2
H 0.3900 -2.2701 -3.3007
H 1.1592 1.0838 -0.7965
H -1.0514 -1.5144 -0.1497
C -0.3466 1.0556 1.5012
H -0.7110 2.7650 2.9424
C 0.3192 -0.5565 -1.8188
C 0.2302 0.5183 -0.8358
O 1.0947 -0.7442 0.9473
H 0.9275 -1.1074 1.8218
C -0.5335 1.9676 2.2643
C 0.3434 -1.4741 -2.5995
H -0.5782 1.1972 -1.1019
C -0.0598 -0.0439 0.5630
O -1.1838 -0.8770 0.5630
SMILES: C#CCC(O)(O)C#C

19
C5H9BO4
C 0.2023 1.1633 0.9581
H 1.3169 -0.6241 -1.4567
O 1.3678 -0.1607 -0.6137
H -0.9352 -1.2267 0.1903
H 0.9878 1.9234 0.9222
C -0.9604 -1.4496 -3.0236
B 0.5221 0.1789 2.1548
O 0.0190 1.5783 -1.3525
H -0.7294 1.6980 1.1385
C 0.1458 0.5413 -0.4199
H -0.1942 1.1952 -2.2103
H 0.2992 -0.1526 4.0431
O 1.2990 -0.9285 2.0189
C -1.0311 -0.4407 -0.5588
H -0.9268 -1.8480 -4.0077
H -1.9599 0.0981 -0.3757
H 1.6178 -0.9937 1.1100
C -1.0441 -1.0268 -1.8968
O 0.0034 0.4749 3.3796
SMILES: C#CCC(O)(O)CB(O)O

18
C6H10O2
H 0.9391 -1.6430 0.8448
H 0.4232 -3.2466 -1.0085
H -0.4751 -1.9850 -1.8518
C -0.3122 3.4613 0.7293
C 0.7556 1.0235 0.8433
C 0.1819 2.3655 0.8168
O -1.2795 -0.1346 0.7813
H -0.7284 1.4136 -1.1324
C 0.6523 -1.2844 -0.1445
C -0.0911 0.0308 0.0402
H -0.7401 4.4319 0.6844
H 1.7575 1.0498 0.4157
H 1.5662 -1.0741 -0.7010
O -0.3764 0.5225 -1.2422
C -0.1648 -2.3412 -0.8720
H 0.8301 0.6664 1.8696
H -1.0530 -2.6185 -0.3039
H -1.8852 -0.6379 0.2310
SMILES: C#CCC(O)(O)CC

18
C6H8O4
C 2.5971 1.8064 0.8628
C -1.7599 -0.7399 0.9220
H -1.3375 1.0898 -0.0794
C 1.2046 0.6782 -1.1078
O -2.9692 -0.2174 1.1625
H 1.8722 0.1569 -1.7954
C 0.1787 -0.3449 -0.6151
H 0.2585 -1.9612 0.4006
H -3.5088 -0.9293 1.5313
C -0.7911 0.2737 0.3860
H 0.6757 1.4448 -1.6730
O 0.8938 -1.4146 -0.0863
H -0.1008 -1.3991 -2.1997
O -1.5002 -1.8979 1.1535
C 1.9801 1.2912 -0.0347
H 3.1532 2.2524 1.6492
O -0.6226 -0.7619 -1.7040
H -0.2239 0.6731 1.2275
SMILES: C#CCC(O)(O)CC(=O)O